## Binding of pairs of molecules, computed (gas phase, best geometry found, against the relaxed molecules far apart, ±0.1 kcal/mol)

| pair | binding energy (kcal/mol) |
| --- | --- |
| P/C=C/Br with C | 1.3 |
| C=C[C@@H](O)CC with c1ccccc1 | 4.4 |
| OCOB(O)O with C#N | 4.5 |

13
P/C=C/Br and C, binding energy 1.3 kcal/mol
P -1.987 0.389 -0.981
C -1.053 -0.619 0.209
C -0.799 -0.238 1.457
Br 0.332 -1.217 2.605
H -2.535 1.294 -0.046
H -3.147 -0.417 -1.041
H -0.600 -1.525 -0.174
H -1.196 0.654 1.917
C 2.198 0.336 -0.791
H 2.197 -0.723 -0.545
H 3.113 0.587 -1.319
H 1.342 0.565 -1.420
H 2.136 0.913 0.128

14
OCOB(O)O and C#N, binding energy 4.5 kcal/mol
O -0.993 2.623 0.929
C 0.355 2.354 1.152
O 0.981 1.722 0.053
B 0.567 0.476 -0.296
O 1.216 -0.132 -1.331
O -0.469 -0.101 0.405
H -1.445 1.775 0.921
H 0.850 3.310 1.283
H 0.486 1.731 2.039
H 0.859 -0.998 -1.530
H -0.670 -0.990 0.105
C -0.580 -3.951 -1.251
N -0.519 -2.841 -0.952
H -0.637 -4.979 -1.527